Conformers (computed, gas phase, atoms numbered as in the SMILES, hydrogens last, ±0.4 kJ/mol)

**CCC[Si@](CC=O)(c1ncno1)[C@@H](Cl)OC(F)(F)F**

conformer	shape	ΔE (kJ/mol)
1	C1-C2-C3-Si4 177°; C2-C3-Si4-C5 57°; C3-Si4-C5-C6 178°; Si4-C5-C6-O7 -11°; C3-Si4-C8-N9 -64°	0.00
2	C1-C2-C3-Si4 -177°; C2-C3-Si4-C5 172°; C3-Si4-C5-C6 46°; Si4-C5-C6-O7 -79°; C3-Si4-C8-N9 -157°	0.88
3	C1-C2-C3-Si4 -179°; C2-C3-Si4-C5 -84°; C3-Si4-C5-C6 72°; Si4-C5-C6-O7 -2°; C3-Si4-C8-N9 -13°	2.25
4	C1-C2-C3-Si4 179°; C2-C3-Si4-C5 -71°; C3-Si4-C5-C6 166°; Si4-C5-C6-O7 -100°; C3-Si4-C8-N9 135°	2.97
5	C1-C2-C3-Si4 -180°; C2-C3-Si4-C5 -79°; C3-Si4-C5-C6 46°; Si4-C5-C6-O7 -80°; C3-Si4-C8-N9 11°	3.99

**OCC#CCC1CC1**

conformer	shape	ΔE (kJ/mol)
1	H9-O1-C2-C3 -49°; C4-C5-C6-C7 35°	0.00
2	H9-O1-C2-C3 -48°; C4-C5-C6-C7 154°	1.43
3	H9-O1-C2-C3 -180°; C4-C5-C6-C7 36°	6.43
4	H9-O1-C2-C3 -179°; C4-C5-C6-C7 36°	7.39
5	H9-O1-C2-C3 178°; C4-C5-C6-C7 -84°	8.58

**CC[C@H](N)[C@](C)(C[Si](C)(C)C)c1nnccc1Cl**

conformer	shape	ΔE (kJ/mol)
1	C1-C2-C3-N4 -70°; C2-C3-N4-H25 174°; C2-C3-C5-C6 175°; C3-C5-C7-Si8 174°; C5-C7-Si8-C9 -90°	0.00
2	C1-C2-C3-N4 -70°; C2-C3-N4-H25 167°; C2-C3-C5-C6 -76°; C3-C5-C7-Si8 175°; C5-C7-Si8-C9 40°	2.00
3	C1-C2-C3-N4 -63°; C2-C3-N4-H25 66°; C2-C3-C5-C6 -58°; C3-C5-C7-Si8 59°; C5-C7-Si8-C9 60°; hydrogen bond N4-H···N13 2.23 Å	5.82
4	C1-C2-C3-N4 -60°; C2-C3-N4-H25 -34°; C2-C3-C5-C6 73°; C3-C5-C7-Si8 -65°; C5-C7-Si8-C9 168°	8.24
5	C1-C2-C3-N4 -69°; C2-C3-N4-H25 164°; C2-C3-C5-C6 173°; C3-C5-C7-Si8 57°; C5-C7-Si8-C9 46°	11.33

**CC(C)c1ccc2cccc(S(C)(=O)=O)c2c1**

conformer	shape	ΔE (kJ/mol)
1	C1-C2-C4-C5 -62°; C10-C11-S12-C13 -108°	0.00
2	C1-C2-C4-C5 133°; C10-C11-S12-C13 -108°	0.73
3	C1-C2-C4-C5 -62°; C10-C11-S12-C13 1°	14.00
4	C1-C2-C4-C5 -118°; C10-C11-S12-C13 0°	14.57

**Cc1nncn1C(=O)N[C@H]1CC[C@H](CO)[C@H]1Oc1cccs1**

conformer	shape	ΔE (kJ/mol)
1	C5-N6-C7-O8 -5°; N6-C7-N9-C10 -177°; C7-N9-C10-C11 90°; C12-C13-C14-O15 177°; C13-C14-O15-H36 178°	0.00
2	C5-N6-C7-O8 14°; N6-C7-N9-C10 168°; C7-N9-C10-C11 169°; C12-C13-C14-O15 177°; C13-C14-O15-H36 177°	1.10
3	C5-N6-C7-O8 162°; N6-C7-N9-C10 -179°; C7-N9-C10-C11 89°; C12-C13-C14-O15 178°; C13-C14-O15-H36 -180°	1.33
4	C5-N6-C7-O8 -167°; N6-C7-N9-C10 169°; C7-N9-C10-C11 165°; C12-C13-C14-O15 62°; C13-C14-O15-H36 -66°	4.11
5	C5-N6-C7-O8 -159°; N6-C7-N9-C10 174°; C7-N9-C10-C11 149°; C12-C13-C14-O15 177°; C13-C14-O15-H36 -70°	5.80

**Cc1nncn1C(=O)N[C@H]1CC[C@H](CO)[C@@H]1Oc1cccs1**

conformer	shape	ΔE (kJ/mol)
1	C5-N6-C7-O8 -6°; N6-C7-N9-C10 180°; C7-N9-C10-C11 172°; C12-C13-C14-O15 -177°; C13-C14-O15-H36 76°	0.00
2	C5-N6-C7-O8 161°; N6-C7-N9-C10 -169°; C7-N9-C10-C11 -64°; C12-C13-C14-O15 -66°; C13-C14-O15-H36 -84°	0.22
3	C5-N6-C7-O8 9°; N6-C7-N9-C10 -177°; C7-N9-C10-C11 -67°; C12-C13-C14-O15 -47°; C13-C14-O15-H36 -61°	1.69
4	C5-N6-C7-O8 -172°; N6-C7-N9-C10 170°; C7-N9-C10-C11 72°; C12-C13-C14-O15 -53°; C13-C14-O15-H36 -177°	6.36
5	C5-N6-C7-O8 158°; N6-C7-N9-C10 180°; C7-N9-C10-C11 -58°; C12-C13-C14-O15 -66°; C13-C14-O15-H36 -83°	6.86